Computed isomers (isolated molecules, 298.15 K):

**C9H10O3 (±0.02 eV)**

isomer,ΔH relative to the lowest isomer listed (eV)
CC(=O)O[C@@H]1C[C@@H]1c1ccco1,1.242
O=CCOCOc1ccccc1,1.109
C#CC/C=C/C(=O)CC(=O)OC,2.221
O=C(O)COCc1ccccc1,0.000

**C8H14O3 (±0.02 eV)**

isomer,ΔH relative to the lowest isomer listed (eV)
COC(=O)C(=O)CC(C)(C)C,0.850
COC(=O)C[C@@H](O)C1CCC1,1.404
CC(=O)OCC[C@@H](C)C(C)=O,0.399
COC(=O)[C@@H](C)CCC(C)=O,0.503
COC(=O)CC(C)(C)C(C)=O,0.468
CC(C)(C)C(=O)CCC(=O)O,0.000
CC(C)(C)CC(=O)CC(=O)O,0.141
COC(=O)CC[C@@H](C)C(C)=O,0.517
CC(=O)OCC(C)(C)C(C)=O,0.377
CC(=O)CC(C)(C)OC(C)=O,0.290
COC(=O)C(C)(C)CC(C)=O,0.469
O=C(O)C[C@@H](O)CC1CCC1,1.011

**C11H14N2O2 (±0.011 eV)**

isomer,ΔH relative to the lowest isomer listed (eV)
C#C[C@@H]1COCC[C@@H]2N[C@H](C#N)O[C@H]2C1,0.063
C#C[C@@H]1COCC[C@@H]2N[C@H](C#N)O[C@@H]2C1,0.039
C#C[C@@H]1COCC[C@@H]2N[C@@H](C#N)O[C@@H]2C1,0.186
C#C[C@@H]1COCC[C@@H]2N[C@@H](C#N)O[C@H]2C1,0.000

**C7H14N2O (±0.009 eV)**

isomer,ΔH relative to the lowest isomer listed (eV)
C=C(C)C/C(=N\CN)OC,0.000
C=C(C)C/C(=N/CN)OC,0.182